# Conformers of CC(=O)c1ncc(S(=O)(=O)[C@@]2(S)CO[C@@H]3[C@H](O)[C@@H](C)[C@@H]4CC[C@]342)[nH]1, calculated (isolated molecules, atoms numbered as in the SMILES, hydrogens last, machine-learned potential, ±0.4 kJ/mol)

conformer  shape                                                                                           ΔE (kJ/mol)
1          C1-C2-C4-N5 0°; C6-C7-S8-O9 145°; C7-S8-C11-S12 -63°; S8-C11-S12-H29 -62°; C15-C16-O17-H34 57°  0.0
2          C1-C2-C4-N5 3°; C6-C7-S8-O9 7°; C7-S8-C11-S12 69°; S8-C11-S12-H29 50°; C15-C16-O17-H34 60°      0.2
3          C1-C2-C4-N5 -2°; C6-C7-S8-O9 50°; C7-S8-C11-S12 68°; S8-C11-S12-H29 50°; C15-C16-O17-H34 60°    0.6
4          C1-C2-C4-N5 2°; C6-C7-S8-O9 -40°; C7-S8-C11-S12 -65°; S8-C11-S12-H29 -59°; C15-C16-O17-H34 59°  3.3
5          C1-C2-C4-N5 3°; C6-C7-S8-O9 9°; C7-S8-C11-S12 68°; S8-C11-S12-H29 51°; C15-C16-O17-H34 172°     7.6